Heats of reaction, computed (isolated molecules, 298.15 K, ±2 to 4 kJ/mol)

| reaction | heat of reaction (kJ/mol) | ΔG (kJ/mol) | log10 K |
| --- | --- | --- | --- |
| C=CC(N)C(=O)NCOC(F)(F)F + O (water) = NC(CCO)C(=O)NCOC(F)(F)F | -47.1 | 2.3 | -0.4 |
| C=CC(N)C(=O)NCOC(F)(F)F + ClCl (chlorine) = C=CC(N)C(=O)NC(Cl)OC(F)(F)F + Cl (hydrogen chloride) | -110.7 | -108.6 | 19.0 |
| C=CC(N)C(=O)NCOC(F)(F)F + C (methane) = C=CC (propene) + NCC(=O)NCOC(F)(F)F | 16.2 | 4.5 | -0.8 |
| C=CC(N)C(=O)NCOC(F)(F)F + O (water) = CC(O)C(N)C(=O)NCOC(F)(F)F | -64.8 | -13.8 | 2.4 |
| FC(F)(F)OCC=S + C (methane) = CC=S + COC(F)(F)F | 3.3 | -4.6 | 0.8 |
| FC(F)(F)OCC=S + C (methane) = C=S + CCOC(F)(F)F | 14.1 | 9.9 | -1.7 |
| FC(F)(F)OCC=S + ClCl (chlorine) = FC(F)(F)OC(Cl)C=S + Cl (hydrogen chloride) | -113.0 | -108.4 | 19.0 |
| O=C1OC(C(F)(F)F)CC1F + ClCl (chlorine) = O=C1OC(C(F)(F)F)C(Cl)C1F + Cl (hydrogen chloride) | -99.9 | -97.9 | 17.1 |
| O=C1OC(C(F)(F)F)CC1F + ClCl (chlorine) = O=C1OC(C(F)(F)F)CC1(F)Cl + Cl (hydrogen chloride) | -117.1 | -114.1 | 20.0 |
| O=C1OC(C(F)(F)F)CC1F + C (methane) = CC1CC(F)C(=O)O1 + FC(F)F (fluoroform) | 10.7 | 3.2 | -0.6 |
| CC(C)(C)c1ccc(O)cn1 + ClCl (chlorine) = CC(C)(C)c1ncc(O)cc1Cl + Cl (hydrogen chloride) | -105.8 | -102.8 | 18.0 |
| CC(C)(C)c1ccc(O)cn1 + ClCl (chlorine) = CC(C)(C)c1ccc(O)c(Cl)n1 + Cl (hydrogen chloride) | -141.6 | -137.9 | 24.2 |
| CC(C)(C)c1ccc(O)cn1 + O[N+](=O)[O-] (nitric acid) = CC(C)(C)c1ncc(O)cc1[N+](=O)[O-] + O (water) | -93.1 | -87.1 | 15.3 |
| COC1CC(Cl)OC1=O + ClCl (chlorine) = O=C1OC(Cl)CC1OCCl + Cl (hydrogen chloride) | -132.9 | -129.8 | 22.7 |
| COC1CC(Cl)OC1=O = COC1C=COC1=O + Cl (hydrogen chloride) | 72.4 | 26.9 | -4.7 |
| COC1CC(Cl)OC1=O + ClCl (chlorine) = COC1CC(Cl)(Cl)OC1=O + Cl (hydrogen chloride) | -107.3 | -104.4 | 18.3 |
| COC1CC(Cl)OC1=O + O (water) = COC1CC(O)OC1=O + Cl (hydrogen chloride) | -10.8 | -6.6 | 1.1 |
| CC(=O)C(NC(=O)c1ccccc1)C(C)C + O (water) = CC(C)C(NC(=O)c1ccccc1)C(C)(O)O | -20.5 | 30.9 | -5.4 |
| CC(=O)C(NC(=O)c1ccccc1)C(C)C + O[N+](=O)[O-] (nitric acid) = CC(=O)C(NC(=O)c1cccc([N+](=O)[O-])c1)C(C)C + O (water) | -125.7 | -118.7 | 20.8 |
| CC(=O)C(NC(=O)c1ccccc1)C(C)C + NO (hydroxylamine) = CC(=NO)C(NC(=O)c1ccccc1)C(C)C + O (water) | -42.3 | -36.7 | 6.4 |
| CC(=O)C(NC(=O)c1ccccc1)C(C)C + ClCl (chlorine) = CC(=O)C(NC(=O)c1ccccc1)C(C)(C)Cl + Cl (hydrogen chloride) | -128.4 | -123.2 | 21.6 |
| O=C(O)C1COCC1CO + ClCl (chlorine) = O=C(O)C1C(CO)COC1Cl + Cl (hydrogen chloride) | -143.0 | -140.4 | 24.6 |
| O=C(O)C1COCC1CO = O=CC1COCC1C(=O)O + [H][H] (hydrogen) | 75.4 | 36.3 | -6.4 |
| O=C(O)C1COCC1CO = C=C1COCC1C(=O)O + O (water) | 46.3 | -0.2 | 0.0 |
| O=C(O)C1COCC1CO + ClCl (chlorine) = O=C(O)C1COCC1C(O)Cl + Cl (hydrogen chloride) | -145.5 | -142.8 | 25.0 |
| C#CC=C=CCS + Br (hydrogen bromide) = C#CCC(Br)=CCS | -117.8 | -70.4 | 12.3 |
| C#CC=C=CCS + BrBr (bromine) = C#CC(Br)C(Br)=CCS | -146.2 | -95.6 | 16.7 |
| C#CC=C=CCS + O (water) = C#CC=CC(O)CS | -106.6 | -55.0 | 9.6 |
| C#CC=C=CCS + [H][H] (hydrogen) = C=CC=C=CCS | -186.4 | -147.9 | 25.9 |